Conformers, calculated (gas phase, atoms numbered as in the SMILES, hydrogens last, machine-learned potential, ±0.1 kcal/mol)

CC#C/C(O)=C\C(=O)CC(=O)O:

| conformer | shape | ΔE (kcal/mol) |
| --- | --- | --- |
| 1 | C3-C4-O5-H16 -1°; C4-C6-C7-O8 151°; C6-C7-C9-C10 121°; C7-C9-C10-O11 -138°; C9-C10-O12-H20 -6°; hydrogen bond O12-H···O8 1.88 Å | 0.00 |
| 2 | C3-C4-O5-H16 0°; C4-C6-C7-O8 2°; C6-C7-C9-C10 -158°; C7-C9-C10-O11 159°; C9-C10-O12-H20 8°; hydrogen bond O12-H···O8 1.71 Å | 0.54 |
| 3 | C3-C4-O5-H16 -1°; C4-C6-C7-O8 -1°; C6-C7-C9-C10 -165°; C7-C9-C10-O11 165°; C9-C10-O12-H20 6°; hydrogen bond O12-H···O8 1.70 Å | 0.56 |
| 4 | C3-C4-O5-H16 0°; C4-C6-C7-O8 178°; C6-C7-C9-C10 75°; C7-C9-C10-O11 -165°; C9-C10-O12-H20 178° | 1.07 |
| 5 | C3-C4-O5-H16 179°; C4-C6-C7-O8 178°; C6-C7-C9-C10 -72°; C7-C9-C10-O11 -10°; C9-C10-O12-H20 176° | 2.31 |

CC#C/C(O)=C/C(=O)CC(C)=O:

| conformer | shape | ΔE (kcal/mol) |
| --- | --- | --- |
| 1 | C3-C4-O5-H16 180°; C4-C6-C7-O8 1°; C6-C7-C9-C10 -84°; C7-C9-C10-C11 -79°; hydrogen bond O5-H···O8 1.66 Å | 0.00 |
| 2 | C3-C4-O5-H16 180°; C4-C6-C7-O8 1°; C6-C7-C9-C10 -85°; C7-C9-C10-C11 -79°; hydrogen bond O5-H···O8 1.66 Å | 0.00 |
| 3 | C3-C4-O5-H16 180°; C4-C6-C7-O8 1°; C6-C7-C9-C10 -86°; C7-C9-C10-C11 -78°; hydrogen bond O5-H···O8 1.66 Å | 0.01 |
| 4 | C3-C4-O5-H16 179°; C4-C6-C7-O8 0°; C6-C7-C9-C10 -73°; C7-C9-C10-C11 -152°; hydrogen bond O5-H···O8 1.66 Å | 1.52 |

CC#C/C(O)=C\C(=O)CC(C)=O:

| conformer | shape | ΔE (kcal/mol) |
| --- | --- | --- |
| 1 | C3-C4-O5-H16 0°; C4-C6-C7-O8 -168°; C6-C7-C9-C10 -87°; C7-C9-C10-C11 -21° | 0.00 |
| 2 | C3-C4-O5-H16 0°; C4-C6-C7-O8 -168°; C6-C7-C9-C10 -88°; C7-C9-C10-C11 -25° | 0.33 |
| 3 | C3-C4-O5-H16 0°; C4-C6-C7-O8 4°; C6-C7-C9-C10 -76°; C7-C9-C10-C11 -80° | 1.72 |
| 4 | C3-C4-O5-H16 1°; C4-C6-C7-O8 1°; C6-C7-C9-C10 174°; C7-C9-C10-C11 72° | 2.24 |
| 5 | C3-C4-O5-H16 0°; C4-C6-C7-O8 -176°; C6-C7-C9-C10 174°; C7-C9-C10-C11 -63° | 2.43 |

CC#C/C(O)=C/C(=O)CC1CC1:

| conformer | shape | ΔE (kcal/mol) |
| --- | --- | --- |
| 1 | C3-C4-O5-H16 -180°; C4-C6-C7-O8 -1°; C6-C7-C9-C10 -74°; C7-C9-C10-C11 -77°; hydrogen bond O5-H···O8 1.65 Å | 0.00 |
| 2 | C3-C4-O5-H16 180°; C4-C6-C7-O8 0°; C6-C7-C9-C10 78°; C7-C9-C10-C11 148°; hydrogen bond O5-H···O8 1.65 Å | 0.00 |
| 3 | C3-C4-O5-H16 180°; C4-C6-C7-O8 0°; C6-C7-C9-C10 170°; C7-C9-C10-C11 -158°; hydrogen bond O5-H···O8 1.66 Å | 0.04 |
| 4 | C3-C4-O5-H16 180°; C4-C6-C7-O8 0°; C6-C7-C9-C10 82°; C7-C9-C10-C11 -158°; hydrogen bond O5-H···O8 1.65 Å | 0.13 |
| 5 | C3-C4-O5-H16 180°; C4-C6-C7-O8 0°; C6-C7-C9-C10 -138°; C7-C9-C10-C11 155°; hydrogen bond O5-H···O8 1.64 Å | 0.25 |

CC#C/C(O)=C\C(=O)CC1CC1:

| conformer | shape | ΔE (kcal/mol) |
| --- | --- | --- |
| 1 | C3-C4-O5-H16 0°; C4-C6-C7-O8 -2°; C6-C7-C9-C10 -175°; C7-C9-C10-C11 87° | 0.00 |
| 2 | C3-C4-O5-H16 0°; C4-C6-C7-O8 1°; C6-C7-C9-C10 170°; C7-C9-C10-C11 -88° | 0.08 |
| 3 | C3-C4-O5-H16 1°; C4-C6-C7-O8 -176°; C6-C7-C9-C10 174°; C7-C9-C10-C11 -157° | 0.30 |
| 4 | C3-C4-O5-H16 0°; C4-C6-C7-O8 0°; C6-C7-C9-C10 -87°; C7-C9-C10-C11 156° | 0.37 |
| 5 | C3-C4-O5-H16 0°; C4-C6-C7-O8 0°; C6-C7-C9-C10 -80°; C7-C9-C10-C11 159° | 0.39 |

CC#C/C(O)=C/C(=O)CCC:

| conformer | shape | ΔE (kcal/mol) |
| --- | --- | --- |
| 1 | C3-C4-O5-H15 180°; C4-C6-C7-O8 0°; C6-C7-C9-C10 -163°; C7-C9-C10-C11 69°; hydrogen bond O5-H···O8 1.65 Å | 0.00 |
| 2 | C3-C4-O5-H15 180°; C4-C6-C7-O8 0°; C6-C7-C9-C10 163°; C7-C9-C10-C11 -69°; hydrogen bond O5-H···O8 1.65 Å | 0.00 |
| 3 | C3-C4-O5-H15 180°; C4-C6-C7-O8 0°; C6-C7-C9-C10 180°; C7-C9-C10-C11 180°; hydrogen bond O5-H···O8 1.66 Å | 0.06 |
| 4 | C3-C4-O5-H15 180°; C4-C6-C7-O8 -1°; C6-C7-C9-C10 -130°; C7-C9-C10-C11 65°; hydrogen bond O5-H···O8 1.63 Å | 0.26 |
| 5 | C3-C4-O5-H15 -180°; C4-C6-C7-O8 0°; C6-C7-C9-C10 -85°; C7-C9-C10-C11 180°; hydrogen bond O5-H···O8 1.65 Å | 0.37 |